## Conformers, computed (gas phase, atoms numbered as in the SMILES, hydrogens last, ±0.4 kJ/mol)

### COC(=O)[C@H]1CC[C@H](Cc2cnsc2Cl)C1

{"conformer": "1", "shape": "C1-O2-C3-O4 1°; O2-C3-C5-C6 78°; C7-C8-C9-C10 64°; C8-C9-C10-C11 76°", "delta_e_kj_per_mol": 0.0}
{"conformer": "2", "shape": "C1-O2-C3-O4 -2°; O2-C3-C5-C6 158°; C7-C8-C9-C10 179°; C8-C9-C10-C11 -79°", "delta_e_kj_per_mol": 0.3}
{"conformer": "3", "shape": "C1-O2-C3-O4 1°; O2-C3-C5-C6 82°; C7-C8-C9-C10 -178°; C8-C9-C10-C11 -75°", "delta_e_kj_per_mol": 1.2}
{"conformer": "4", "shape": "C1-O2-C3-O4 1°; O2-C3-C5-C6 76°; C7-C8-C9-C10 -59°; C8-C9-C10-C11 -86°", "delta_e_kj_per_mol": 1.3}
{"conformer": "5", "shape": "C1-O2-C3-O4 -1°; O2-C3-C5-C6 149°; C7-C8-C9-C10 -59°; C8-C9-C10-C11 -86°", "delta_e_kj_per_mol": 2.1}

### COC(=O)[C@H]1CC[C@@H](Cc2cnsc2Cl)C1

{"conformer": "1", "shape": "C1-O2-C3-O4 1°; O2-C3-C5-C6 85°; C7-C8-C9-C10 178°; C8-C9-C10-C11 -99°", "delta_e_kj_per_mol": 0.0}
{"conformer": "2", "shape": "C1-O2-C3-O4 -1°; O2-C3-C5-C6 159°; C7-C8-C9-C10 178°; C8-C9-C10-C11 -97°", "delta_e_kj_per_mol": 0.9}
{"conformer": "3", "shape": "C1-O2-C3-O4 -1°; O2-C3-C5-C6 162°; C7-C8-C9-C10 179°; C8-C9-C10-C11 -95°", "delta_e_kj_per_mol": 0.9}
{"conformer": "4", "shape": "C1-O2-C3-O4 -1°; O2-C3-C5-C6 165°; C7-C8-C9-C10 -65°; C8-C9-C10-C11 -80°", "delta_e_kj_per_mol": 1.6}
{"conformer": "5", "shape": "C1-O2-C3-O4 -1°; O2-C3-C5-C6 171°; C7-C8-C9-C10 60°; C8-C9-C10-C11 -84°", "delta_e_kj_per_mol": 2.5}

### CC(C)[C@]12CSC[C@@H]1CCN2

{"conformer": "1", "shape": "C1-C2-C4-C5 160°", "delta_e_kj_per_mol": 0.0}
{"conformer": "2", "shape": "C1-C2-C4-C5 -76°", "delta_e_kj_per_mol": 3.7}
{"conformer": "3", "shape": "C1-C2-C4-C5 -73°", "delta_e_kj_per_mol": 7.4}
{"conformer": "4", "shape": "C1-C2-C4-C5 172°", "delta_e_kj_per_mol": 16.0}
{"conformer": "5", "shape": "C1-C2-C4-C5 176°", "delta_e_kj_per_mol": 20.7}

### COC(=O)c1c[nH]nc1NC(=O)[C@H]1CC[C@@H](C(=O)OC)S1

{"conformer": "1", "shape": "C1-O2-C3-O4 0°; O2-C3-C5-C6 2°; N8-C9-N10-C11 -10°; C9-N10-C11-O12 180°; N10-C11-C13-C14 176°; hydrogen bond N10-H···O4 2.11 Å", "delta_e_kj_per_mol": 0.0}
{"conformer": "2", "shape": "C1-O2-C3-O4 3°; O2-C3-C5-C6 -179°; N8-C9-N10-C11 -14°; C9-N10-C11-O12 0°; N10-C11-C13-C14 -92°", "delta_e_kj_per_mol": 3.4}
{"conformer": "3", "shape": "C1-O2-C3-O4 1°; O2-C3-C5-C6 -17°; N8-C9-N10-C11 129°; C9-N10-C11-O12 -9°; N10-C11-C13-C14 -74°; hydrogen bond N10-H···O18 2.07 Å", "delta_e_kj_per_mol": 4.4}
{"conformer": "4", "shape": "C1-O2-C3-O4 -2°; O2-C3-C5-C6 -179°; N8-C9-N10-C11 23°; C9-N10-C11-O12 -2°; N10-C11-C13-C14 -76°", "delta_e_kj_per_mol": 5.5}
{"conformer": "5", "shape": "C1-O2-C3-O4 0°; O2-C3-C5-C6 -1°; N8-C9-N10-C11 11°; C9-N10-C11-O12 -6°; N10-C11-C13-C14 -179°; hydrogen bond N10-H···O4 2.06 Å", "delta_e_kj_per_mol": 9.5}

### O[C@H](/C=C/[C@@H]1CO1)OC(F)(F)F

{"conformer": "1", "shape": "H13-O1-C2-C3 -172°; O1-C2-C3-C4 7°; C3-C4-C5-C6 69°; O1-C2-O8-C9 -89°; C2-O8-C9-F10 173°", "delta_e_kj_per_mol": 0.0}
{"conformer": "2", "shape": "H13-O1-C2-C3 47°; O1-C2-C3-C4 -126°; C3-C4-C5-C6 69°; O1-C2-O8-C9 -88°; C2-O8-C9-F10 178°", "delta_e_kj_per_mol": 1.4}
{"conformer": "3", "shape": "H13-O1-C2-C3 50°; O1-C2-C3-C4 -127°; C3-C4-C5-C6 -152°; O1-C2-O8-C9 -91°; C2-O8-C9-F10 54°", "delta_e_kj_per_mol": 1.8}
{"conformer": "4", "shape": "H13-O1-C2-C3 54°; O1-C2-C3-C4 16°; C3-C4-C5-C6 70°; O1-C2-O8-C9 -84°; C2-O8-C9-F10 -60°", "delta_e_kj_per_mol": 2.8}
{"conformer": "5", "shape": "H13-O1-C2-C3 -170°; O1-C2-C3-C4 10°; C3-C4-C5-C6 -38°; O1-C2-O8-C9 -91°; C2-O8-C9-F10 -68°", "delta_e_kj_per_mol": 9.4}

### O[C@H](/C=C\[C@H]1CO1)OC(F)(F)F

{"conformer": "1", "shape": "H13-O1-C2-C3 54°; O1-C2-C3-C4 -51°; C3-C4-C5-C6 -55°; O1-C2-O8-C9 -87°; C2-O8-C9-F10 57°; hydrogen bond O1-H···O7 1.77 Å", "delta_e_kj_per_mol": 0.0}
{"conformer": "2", "shape": "H13-O1-C2-C3 -173°; O1-C2-C3-C4 88°; C3-C4-C5-C6 -65°; O1-C2-O8-C9 -91°; C2-O8-C9-F10 -67°", "delta_e_kj_per_mol": 3.6}
{"conformer": "3", "shape": "H13-O1-C2-C3 -175°; O1-C2-C3-C4 137°; C3-C4-C5-C6 -93°; O1-C2-O8-C9 -136°; C2-O8-C9-F10 -58°", "delta_e_kj_per_mol": 7.5}
{"conformer": "4", "shape": "H13-O1-C2-C3 -175°; O1-C2-C3-C4 132°; C3-C4-C5-C6 84°; O1-C2-O8-C9 -94°; C2-O8-C9-F10 51°", "delta_e_kj_per_mol": 10.3}